Calculated reaction energies (isolated molecules, 298.15 K, ±3 kJ/mol):

reaction,ΔH (kJ/mol),ΔG (kJ/mol)
CCC1CNCN(C)C1 + methane (C) ⇌ ethane (CC) + CC1CNCN(C)C1,9,5
CCC1CNCN(C)C1 + chlorine (ClCl) ⇌ CCC1CNC(Cl)N(C)C1 + hydrogen chloride (Cl),-148,-146
CCC1CNCN(C)C1 + chlorine (ClCl) ⇌ CC(Cl)C1CNCN(C)C1 + hydrogen chloride (Cl),-131,-128